## Bonds broken and formed, calculated (gas phase, 298.15 K, bond dissociation enthalpies in kJ/mol, ±2 kJ/mol)

C=Cc1ccc(C=C)o1 + OO -> C=CO + C=Cc1ccc(O)o1; broken C-C in C=Cc1ccc(C=C)o1 529.5, O-O in OO 209.5; formed C-O in C=CO 458.8, C-O in C=Cc1ccc(O)o1 495.0; ΔH 739.0 - 953.8 = -214.8 kJ/mol

C=Cc1ccc(CC)o1 + Br -> C=Cc1ccc(CCBr)o1 + [H][H]; broken C-H in C=Cc1ccc(CC)o1 427.7, Br-H in Br 364.7; formed C-Br in C=Cc1ccc(CCBr)o1 299.9, H-H in [H][H] 435.4; ΔH 792.4 - 735.3 = 57.1 kJ/mol

C=Cc1ccc(Cl)o1 + N -> C=CN + Clc1ccco1; broken C-C in C=Cc1ccc(Cl)o1 531.5, N-H in N 448.6; formed C-N in C=CN 427.3, C-H in Clc1ccco1 504.3; ΔH 980.1 - 931.6 = 48.5 kJ/mol

CCc1ccc(SC)o1 + OO -> CSc1ccc(CCO)o1 + O; broken C-H in CCc1ccc(SC)o1 427.9, O-O in OO 209.5; formed C-O in CSc1ccc(CCO)o1 401.1, H-O in O 496.4; ΔH 637.4 - 897.5 = -260.1 kJ/mol